**Calculated bonds broken and formed (gas phase, 298.15 K, bond dissociation enthalpies in kcal/mol, from a machine-learned potential, ±0.5 kcal/mol)**

C1CCC2OCC2NC1 + chlorine (ClCl) -> hydrogen chloride (Cl) + ClC1CCC2OCC2NC1; broken H-C in C1CCC2OCC2NC1 98.6, Cl-Cl in chlorine (ClCl) 57.8; formed H-Cl in hydrogen chloride (Cl) 103.0, C-Cl in ClC1CCC2OCC2NC1 85.3; ΔH 156.4 - 188.3 = -31.9 kcal/mol